Bonds broken and formed (calculated, isolated molecules, 298.15 K, bond dissociation enthalpies in kJ/mol, ±3 kJ/mol)

CC(=O)Nc1nc(OC(C)=O)cs1 + CCl (chloromethane) -> C (methane) + CC(=O)Nc1nc(OC(C)=O)c(Cl)s1: ΔH 2.0 kJ/mol
  broken: H-C in CC(=O)Nc1nc(OC(C)=O)cs1 497.1, C-Cl in CCl (chloromethane) 349.7
  formed: H-C in C (methane) 438.0, C-Cl in CC(=O)Nc1nc(OC(C)=O)c(Cl)s1 406.8

CC(=O)Oc1csc(-c2ccccc2)n1 + O (water) -> CC(=O)OO (peracetic acid) + c1ccc(-c2nccs2)cc1: ΔH 254.5 kJ/mol
  broken: O-C in CC(=O)Oc1csc(-c2ccccc2)n1 427.9, O-H in O (water) 496.4
  formed: O-O in CC(=O)OO (peracetic acid) 191.6, C-H in c1ccc(-c2nccs2)cc1 478.2

CC(=O)Oc1csc(C#N)n1 + CCl (chloromethane) -> Cc1csc(C#N)n1 + CC(=O)OCl: ΔH 129.7 kJ/mol
  broken: C-O in CC(=O)Oc1csc(C#N)n1 429.5, C-Cl in CCl (chloromethane) 349.7
  formed: C-C in Cc1csc(C#N)n1 452.8, O-Cl in CC(=O)OCl 196.7